Calculated bond dissociation enthalpies (isolated molecules, 298.15 K, machine-learned potential, ±2 kJ/mol)

OCO[SiH3]:

bond: radicals formed | bond dissociation enthalpy (kJ/mol)
C-O: hydroxyl radical, [OH] + [CH2]O[SiH3] | 412
C-O: [CH2]O + [O][SiH3] | 417
O-Si: [O]CO + [SiH3] | 464
O-H: [O]CO[SiH3] + hydrogen atom, [H] | 435
C-H: O[CH]O[SiH3] + hydrogen atom, [H] | 400
Si-H: OCO[SiH2] + hydrogen atom, [H] | 389

OC[SiH2]OCc1ccccc1:

C-O: hydroxyl radical, [OH] + [CH2][SiH2]OCc1ccccc1 | 367
C-Si: [CH2]O + [SiH2]OCc1ccccc1 | 347
O-Si: OC[SiH2] + [O]Cc1ccccc1 | 489
C-O: [O][SiH2]CO + benzyl radical, [CH2]c1ccccc1 | 354
C-C: [CH2]O[SiH2]CO + phenyl radical, [c]1ccccc1 | 423
O-H: [O]C[SiH2]OCc1ccccc1 + hydrogen atom, [H] | 401
C-H: O[CH][SiH2]OCc1ccccc1 + hydrogen atom, [H] | 368
Si-H: OC[SiH]OCc1ccccc1 + hydrogen atom, [H] | 392
C-H: OC[SiH2]O[CH]c1ccccc1 + hydrogen atom, [H] | 355
C-H: OC[SiH2]OCc1[c]cccc1 + hydrogen atom, [H] | 473
C-H: OC[SiH2]OCc1c[c]ccc1 + hydrogen atom, [H] | 472
C-H: OC[SiH2]OCc1cc[c]cc1 + hydrogen atom, [H] | 473

S[SiH2]OCCc1ccccc1:

S-Si: sulfanyl radical, [SH] + [SiH2]OCCc1ccccc1 | 399
O-Si: [SiH2]S + [O]CCc1ccccc1 | 491
C-O: [O][SiH2]S + [CH2]Cc1ccccc1 | 419
C-C: [CH2]O[SiH2]S + benzyl radical, [CH2]c1ccccc1 | 329
C-C: [CH2]CO[SiH2]S + phenyl radical, [c]1ccccc1 | 443
S-H: [S][SiH2]OCCc1ccccc1 + hydrogen atom, [H] | 379
Si-H: S[SiH]OCCc1ccccc1 + hydrogen atom, [H] | 385
C-H: S[SiH2]O[CH]Cc1ccccc1 + hydrogen atom, [H] | 406
C-H: S[SiH2]OC[CH]c1ccccc1 + hydrogen atom, [H] | 381
C-H: S[SiH2]OCCc1[c]cccc1 + hydrogen atom, [H] | 471
C-H: S[SiH2]OCCc1c[c]ccc1 + hydrogen atom, [H] | 472
C-H: S[SiH2]OCCc1cc[c]cc1 + hydrogen atom, [H] | 473

[SiH3]CO[SiH2]Oc1ccccc1:

C-Si: [SiH3] + [CH2]O[SiH2]Oc1ccccc1 | 334
C-O: [CH2][SiH3] + [O][SiH2]Oc1ccccc1 | 375
O-Si: [O]C[SiH3] + [SiH2]Oc1ccccc1 | 474
O-Si: [SiH2]OC[SiH3] + phenoxy radical, [O]c1ccccc1 | 428
C-O: [O][SiH2]OC[SiH3] + phenyl radical, [c]1ccccc1 | 473
Si-H: [SiH2]CO[SiH2]Oc1ccccc1 + hydrogen atom, [H] | 387
C-H: [SiH3][CH]O[SiH2]Oc1ccccc1 + hydrogen atom, [H] | 383
Si-H: [SiH3]CO[SiH]Oc1ccccc1 + hydrogen atom, [H] | 401
C-H: [SiH3]CO[SiH2]Oc1[c]cccc1 + hydrogen atom, [H] | 480
C-H: [SiH3]CO[SiH2]Oc1c[c]ccc1 + hydrogen atom, [H] | 471
C-H: [SiH3]CO[SiH2]Oc1cc[c]cc1 + hydrogen atom, [H] | 475

[SiH3]OCBr:

O-Si: [SiH3] + [O]CBr | 453
C-O: [O][SiH3] + [CH2]Br | 391
C-Br: [CH2]O[SiH3] + bromine atom, [Br] | 275
Si-H: [SiH2]OCBr + hydrogen atom, [H] | 377
C-H: [SiH3]O[CH]Br + hydrogen atom, [H] | 398

[SiH3]OCC1CC1:

O-Si: [SiH3] + [O]CC1CC1 | 466
C-O: [O][SiH3] + [CH2]C1CC1 | 391
C-C: [CH2]O[SiH3] + [CH]1CC1 | 403
Si-H: [SiH2]OCC1CC1 + hydrogen atom, [H] | 388
C-H: [SiH3]O[CH]C1CC1 + hydrogen atom, [H] | 391
C-H: [SiH3]OC[C]1CC1 + hydrogen atom, [H] | 451
C-H: [SiH3]OCC1[CH]C1 + hydrogen atom, [H] | 455

[SiH3]OCC1CCC1:

O-Si: [SiH3] + [O]CC1CCC1 | 468
C-O: [O][SiH3] + [CH2]C1CCC1 | 401
C-C: [CH2]O[SiH3] + [CH]1CCC1 | 371
Si-H: [SiH2]OCC1CCC1 + hydrogen atom, [H] | 388
C-H: [SiH3]O[CH]C1CCC1 + hydrogen atom, [H] | 395
C-H: [SiH3]OC[C]1CCC1 + hydrogen atom, [H] | 417
C-H: [SiH3]OCC1[CH]CC1 + hydrogen atom, [H] | 421
C-H: [SiH3]OCC1C[CH]C1 + hydrogen atom, [H] | 418

[SiH3]OCCc1ccccc1:

O-Si: [SiH3] + [O]CCc1ccccc1 | 470
C-O: [O][SiH3] + [CH2]Cc1ccccc1 | 407
C-C: [CH2]O[SiH3] + benzyl radical, [CH2]c1ccccc1 | 318
C-C: [CH2]CO[SiH3] + phenyl radical, [c]1ccccc1 | 435
Si-H: [SiH2]OCCc1ccccc1 + hydrogen atom, [H] | 386
C-H: [SiH3]O[CH]Cc1ccccc1 + hydrogen atom, [H] | 402
C-H: [SiH3]OC[CH]c1ccccc1 + hydrogen atom, [H] | 376
C-H: [SiH3]OCCc1[c]cccc1 + hydrogen atom, [H] | 470
C-H: [SiH3]OCCc1c[c]ccc1 + hydrogen atom, [H] | 471
C-H: [SiH3]OCCc1cc[c]cc1 + hydrogen atom, [H] | 472